# Geometry and vibrations, calculated (gas phase, Å, at the energy minimum)

## COC(=O)C[P@@](C)[C@H]([C@@H]1CC[C@H]2[C@@H](C)N(C)[C@@H]2C1)[N+](=O)[O-], C14H25N2O4P

46
COC(=O)C[P@@](C)[C@H]([C@@H]1CC[C@H]2[C@@H](C)N(C)[C@@H]2C1)[N+](=O)[O-]
C 1.0029 -0.4210 -0.1894
H -0.9756 -4.0047 0.7441
C 0.4217 0.2596 1.0722
C -1.4106 2.4332 -0.6133
C -2.4215 2.7355 -4.1284
H -1.6160 1.3655 -0.6440
H -0.0155 -5.0533 1.7844
H -0.1767 4.5764 1.0036
H 0.5673 0.0142 -1.0909
H 1.9393 -0.2076 2.5298
H -0.6676 0.1874 1.0179
C -1.8702 3.0769 -1.8883
O -1.0743 2.2299 2.4310
C 0.6441 -1.9225 2.4856
H 0.1141 5.0425 -0.6785
P 0.4226 2.6845 -0.4731
H 2.0863 -0.2856 -0.2431
H 0.3567 0.0962 3.2256
C 0.6651 -1.8778 -0.0057
H 0.8355 -4.4131 -2.2718
C 0.7830 1.7440 1.1020
C 0.8692 -0.3995 2.3998
H 0.4997 -2.7379 -2.7002
C 1.2930 -2.4688 1.2402
H -1.9256 2.8878 0.2309
O -2.0302 4.2624 -2.0407
N 0.1267 2.4099 2.2719
O -2.0470 2.1736 -2.8643
O 0.8201 3.1336 2.9708
H 1.4861 4.6830 0.3839
H -0.4244 -2.1493 2.5047
N 1.1957 -3.0167 -0.7665
H -1.6545 3.4225 -4.4757
H -3.3639 3.2687 -4.0391
H -0.1942 -5.4373 0.0746
C 0.4618 4.4091 0.1363
H -0.4338 -1.9580 0.0688
H 2.0564 -4.4747 0.5832
H -0.6393 -3.6254 -1.6731
C 0.4247 -3.4746 -1.9011
H -2.5178 1.8932 -4.8030
C -0.0775 -4.6201 0.7861
H 2.3500 -2.1915 1.2405
H 1.0805 -2.3000 3.4113
C 1.1842 -3.8250 0.5039
H 1.8495 1.8748 1.2870

Frequencies (harmonic, cm-1): 21, 24, 39, 48, 60, 78, 92, 108, 135, 143, 155, 157, 169, 183, 198, 213, 222, 238, 245, 251, 266, 274, 291, 312, 331, 357, 419, 425, 428, 433, 452, 516, 554, 586, 606, 666, 680, 698, 722, 746, 785, 801, 802, 819, 825, 837, 868, 890, 912, 924, 937, 956, 967, 977, 996, 1024, 1050, 1067, 1080, 1086, 1115, 1132, 1137, 1142, 1152, 1160, 1175, 1186, 1200, 1206, 1224, 1226, 1250, 1258, 1260, 1264, 1290, 1295, 1308, 1314, 1335, 1339, 1348, 1355, 1371, 1381, 1388, 1396, 1410, 1420, 1440, 1450, 1457, 1463, 1478, 1480, 1485, 1494, 1496, 1497, 1500, 1504, 1507, 1508, 1515, 1596, 1784, 2910, 2966, 3016, 3031, 3035, 3036, 3039, 3042, 3048, 3060, 3067, 3073, 3077, 3081, 3083, 3089, 3091, 3112, 3115, 3118, 3128, 3140, 3148, 3150, 3182
Zero-point energy: 1026.8 kJ/mol
Entropy at 298.15 K (vibrations below 60 cm^-1 counted as 60): 662.5 J/(mol K)
Rotational constants (GHz): 0.368, 0.177, 0.131

## CCOC(=O)c1cccc(Cc2ccccc2)c1, C16H16O2

34
CCOC(=O)c1cccc(Cc2ccccc2)c1
H 1.1684 0.6887 2.9301
H 3.1058 1.4322 1.1002
C 1.0867 -1.4200 3.3098
C 2.3745 -1.7033 0.8688
C 2.0402 -2.8318 1.6141
H -3.9248 -0.6958 -1.9530
H 1.9360 3.4500 0.9775
C -0.9762 1.7475 -0.8855
H -1.9369 3.6575 -0.8632
H 1.1353 -3.5663 3.4164
O -3.1132 1.7257 -1.9470
C 1.2069 1.6146 0.1489
C -0.0044 3.7132 0.0951
C 0.1451 1.0084 -0.5221
H 2.8766 -1.8169 -0.0836
H -1.6999 -2.4119 -3.1830
H -3.4125 -2.8446 -3.1491
C 1.3960 -2.6927 2.8362
C -1.0543 3.1057 -0.5749
C 2.4207 0.8013 0.5308
C -2.6292 -2.2963 -2.6286
H -3.1407 -0.3771 -3.4965
C 2.0721 -0.4271 1.3348
H 2.2812 -3.8159 1.2370
H 0.1862 -0.0464 -0.7559
O -1.9305 -0.1793 -1.8369
H 2.9520 0.4954 -0.3726
C 1.4214 -0.2984 2.5637
H -0.0563 4.7639 0.3422
H 0.5831 -1.3037 4.2593
H -2.4993 -2.7330 -1.6404
C -2.1213 1.1282 -1.6057
C 1.1191 2.9700 0.4538
C -3.0076 -0.8417 -2.5208

Frequencies (harmonic, cm-1): 9, 16, 33, 50, 80, 92, 98, 176, 191, 214, 259, 267, 304, 331, 344, 393, 410, 432, 459, 494, 508, 561, 624, 629, 681, 702, 712, 756, 762, 813, 823, 832, 840, 859, 896, 909, 928, 947, 952, 963, 987, 1005, 1005, 1018, 1019, 1050, 1063, 1097, 1108, 1137, 1149, 1172, 1181, 1188, 1195, 1199, 1224, 1231, 1291, 1304, 1325, 1337, 1343, 1353, 1368, 1404, 1436, 1466, 1482, 1492, 1496, 1507, 1524, 1529, 1533, 1633, 1639, 1652, 1655, 1774, 3037, 3051, 3068, 3080, 3111, 3132, 3140, 3170, 3170, 3172, 3186, 3195, 3196, 3200, 3207, 3215
Zero-point energy: 737.2 kJ/mol
Entropy at 298.15 K (vibrations below 60 cm^-1 counted as 60): 540.8 J/(mol K)
Rotational constants (GHz): 0.512, 0.283, 0.203